## Computed geometry and vibrations (isolated molecules, Å, at the energy minimum)

### NC/C=C/C=N/C(F)F, C5H8F2N2

17
NC/C=C/C=N/C(F)F C5H8F2N2
C -0.1743 0.1921 -0.0474
F 3.4010 -1.0513 -2.4553
C 0.8414 -0.7655 -0.4470
H -1.4826 2.7412 0.4884
F 2.7739 -2.4410 -0.9107
C 2.3231 -1.6966 -1.9619
H 1.1579 -1.4980 0.2958
N 1.3374 -0.7364 -1.6227
C -0.7012 0.1754 1.1821
H -0.3547 -0.5771 1.8854
N -2.2376 2.1438 0.7971
C -1.7491 1.1181 1.6983
H -1.3592 1.6050 2.5949
H -0.4774 0.9180 -0.7902
H -2.6018 0.5268 2.0401
H 1.9499 -2.3851 -2.7173
H -2.6467 1.7305 -0.0297

Vibrational wavenumbers, cm⁻¹: 50, 73, 96, 138, 192, 238, 276, 346, 360, 402, 534, 550, 644, 739, 778, 862, 929, 945, 994, 1018, 1061, 1105, 1142, 1158, 1185, 1207, 1264, 1320, 1377, 1388, 1391, 1401, 1410, 1477, 1669, 1685, 1716, 3034, 3068, 3094, 3116, 3135, 3189, 3510, 3597
Zero-point energy: 3.649 eV
Entropy at 298.15 K (vibrations below 60 cm^-1 counted as 60): 407.0 J/(mol K)
Rotational constants (GHz): 5.381, 0.523, 0.489

### NC/C=C/C=N\C(F)F, C5H8F2N2

17
NC/C=C/C=N\C(F)F C5H8F2N2
C 0.0184 1.3086 1.9624
H -0.7772 -0.5250 2.3700
N 0.7540 -0.8194 -2.4722
H -0.6228 -0.4319 -0.0620
H 1.8775 0.6100 -1.6228
H 0.7918 1.2657 2.7399
C -0.3927 -1.6524 -2.3675
C 0.2618 0.1559 -0.2576
F -0.4894 -2.3959 -3.4860
C 1.0002 -0.0228 -1.5025
H -1.3261 -1.1012 -2.2468
C 0.6794 1.0495 0.6476
F -0.2762 -2.5279 -1.3295
H -1.6141 0.7042 3.0220
N -1.1060 0.4162 2.1982
H -0.3523 2.3365 1.9643
H 1.5737 1.6300 0.4424

Vibrational wavenumbers, cm⁻¹: 47, 69, 87, 148, 207, 223, 261, 329, 366, 444, 516, 617, 680, 694, 791, 857, 945, 964, 997, 1013, 1056, 1094, 1129, 1154, 1168, 1198, 1282, 1331, 1340, 1375, 1407, 1429, 1433, 1495, 1658, 1676, 1706, 2977, 3052, 3082, 3112, 3146, 3215, 3512, 3602
Zero-point energy: 3.650 eV
Entropy at 298.15 K (vibrations below 60 cm^-1 counted as 60): 406.6 J/(mol K)
Rotational constants (GHz): 3.710, 0.696, 0.611

### NC/C=C\C=N/C(F)F, C5H8F2N2

17
NC/C=C\C=N/C(F)F C5H8F2N2
N 0.4222 0.1258 -2.3822
H -0.9503 -1.7492 0.7503
H -0.3271 0.9878 2.0190
C 0.0374 -0.1731 -1.1984
H -0.5262 -2.4100 3.0911
H 0.3519 1.7042 -0.1266
H -1.9382 -0.9321 1.9481
H 1.7332 1.7359 -1.9863
H -0.3009 -1.1958 -1.0726
C -0.3872 0.2799 1.2007
C 0.8943 1.4459 -2.6203
N -0.1249 -1.5565 2.7277
F -0.1015 2.3602 -2.4590
F 1.2952 1.5334 -3.9022
H 0.8156 -1.7755 2.4273
C 0.0189 0.6821 -0.0148
C -0.9123 -1.0630 1.5984

Vibrational wavenumbers, cm⁻¹: 30, 54, 66, 132, 216, 227, 284, 341, 397, 487, 495, 578, 665, 721, 784, 846, 912, 955, 1006, 1018, 1061, 1092, 1102, 1156, 1172, 1192, 1278, 1323, 1372, 1389, 1412, 1423, 1464, 1514, 1656, 1665, 1700, 3032, 3069, 3080, 3152, 3165, 3200, 3508, 3597
Zero-point energy: 3.657 eV
Entropy at 298.15 K (vibrations below 60 cm^-1 counted as 60): 408.8 J/(mol K)
Rotational constants (GHz): 5.452, 0.583, 0.553